# Electron affinities of radicals (calculated, gas phase, 298.15 K, ±0.5 kcal/mol)

| radical | anion | electron affinity (kcal/mol) |
| --- | --- | --- |
| O=C1[CH]C(C2CO2)CC=C1 | O=C1C=CCC(C2CO2)[CH-]1 | 45.0 |
| CN(C)CCC([O])CC(N)=O | CN(C)CCC([O-])CC(N)=O | 64.8 |
| CN(C)CCC(O)[CH]C(N)=O | CN(C)CCC(O)[CH-]C(N)=O | 42.2 |
| CN(C)CCC(O)CC([NH])=O | CN(C)CCC(O)CC([NH-])=O | 73.0 |
| C=CCC[NH] | C=CCC[NH-] | 18.7 |
| COC(=O)[CH]Oc1cccc(C2CC2)c1 | COC(=O)[CH-]Oc1cccc(C2CC2)c1 | 39.6 |
| [CH2]S(=O)(=O)C1CN(N)CCO1 | [CH2-]S(=O)(=O)C1CN(N)CCO1 | 56.2 |
| CS(=O)(=O)[C]1CN(N)CCO1 | CS(=O)(=O)[C-]1CN(N)CCO1 | 41.8 |
| CS(=O)(=O)C1CN([NH])CCO1 | CS(=O)(=O)C1CN([NH-])CCO1 | 19.7 |
| [CH2]S(=O)(=O)c1cccc(C(=O)OCC(N)=O)c1 | [CH2-]S(=O)(=O)c1cccc(C(=O)OCC(N)=O)c1 | 64.2 |
| CS(=O)(=O)c1cccc(C(=O)O[CH]C(N)=O)c1 | CS(=O)(=O)c1cccc(C(=O)O[CH-]C(N)=O)c1 | 46.7 |
| CS(=O)(=O)c1cccc(C(=O)OCC([NH])=O)c1 | CS(=O)(=O)c1cccc(C(=O)OCC([NH-])=O)c1 | 81.8 |
| [C]#Cc1ccc(CC)[nH]1 | [C-]#Cc1ccc(CC)[nH]1 | 61.2 |
| C#CC1=CC=C(CC)[N]1 | C#Cc1ccc(CC)[n-]1 | 53.9 |
| [C]#CC1CCCC(O)O1 | [C-]#CC1CCCC(O)O1 | 75.8 |
| C#CC1CCCC([O])O1 | C#CC1CCCC([O-])O1 | 60.2 |